Conformers (computed, gas phase, atoms numbered as in the SMILES, hydrogens last, from a machine-learned potential, ±0.1 kcal/mol)

**CO[C@@H]1CSN[C@@]1(OC)/C(=N/O)NC(C)=O**

{"conformer": "1", "shape": "C1-O2-C3-C4 -81°; N6-C7-O8-C9 -170°; N6-C7-C10-N11 138°; C10-N11-O12-H27 -31°; C7-C10-N13-C14 -140°; hydrogen bond O12-H···O16 1.66 Å", "relative_energy_kcal_per_mol": 0.00}
{"conformer": "2", "shape": "C1-O2-C3-C4 -148°; N6-C7-O8-C9 73°; N6-C7-C10-N11 164°; C10-N11-O12-H27 31°; C7-C10-N13-C14 144°; hydrogen bond O12-H···O16 1.66 Å", "relative_energy_kcal_per_mol": 1.73}
{"conformer": "3", "shape": "C1-O2-C3-C4 37°; N6-C7-O8-C9 58°; N6-C7-C10-N11 13°; C10-N11-O12-H27 -176°; C7-C10-N13-C14 134°; hydrogen bond N13-H···O2 2.12 Å", "relative_energy_kcal_per_mol": 5.82}
{"conformer": "4", "shape": "C1-O2-C3-C4 -107°; N6-C7-O8-C9 -178°; N6-C7-C10-N11 112°; C10-N11-O12-H27 30°; C7-C10-N13-C14 143°; hydrogen bond O12-H···O16 1.65 Å; hydrogen bond N13-H···O8 2.16 Å", "relative_energy_kcal_per_mol": 6.28}

**CO[C@@H]1CSN[C@@]1(OC)/C(=N\O)NC(C)=O**

{"conformer": "1", "shape": "C1-O2-C3-C4 -73°; N6-C7-O8-C9 43°; N6-C7-C10-N11 50°; C10-N11-O12-H27 -178°; C7-C10-N13-C14 174°; hydrogen bond N6-H···O12 1.96 Å", "relative_energy_kcal_per_mol": 0.00}
{"conformer": "2", "shape": "C1-O2-C3-C4 -149°; N6-C7-O8-C9 75°; N6-C7-C10-N11 -177°; C10-N11-O12-H27 -177°; C7-C10-N13-C14 117°", "relative_energy_kcal_per_mol": 1.77}
{"conformer": "3", "shape": "C1-O2-C3-C4 -157°; N6-C7-O8-C9 -41°; N6-C7-C10-N11 61°; C10-N11-O12-H27 180°; C7-C10-N13-C14 -176°; hydrogen bond N6-H···O12 2.16 Å; hydrogen bond N13-H···O8 1.93 Å", "relative_energy_kcal_per_mol": 1.79}
{"conformer": "4", "shape": "C1-O2-C3-C4 -74°; N6-C7-O8-C9 42°; N6-C7-C10-N11 48°; C10-N11-O12-H27 -177°; C7-C10-N13-C14 180°; hydrogen bond N6-H···O12 1.94 Å; hydrogen bond N13-H···O8 2.03 Å", "relative_energy_kcal_per_mol": 2.10}
{"conformer": "5", "shape": "C1-O2-C3-C4 -88°; N6-C7-O8-C9 73°; N6-C7-C10-N11 173°; C10-N11-O12-H27 179°; C7-C10-N13-C14 176°", "relative_energy_kcal_per_mol": 2.63}

**CO[C@@H]1CSN[C@]1(OC)/C(=N\O)NC(C)=O**

{"conformer": "1", "shape": "C1-O2-C3-C4 -145°; N6-C7-O8-C9 -48°; N6-C7-C10-N11 -22°; C10-N11-O12-H27 -178°; C7-C10-N13-C14 138°; hydrogen bond N6-H···O12 1.99 Å", "relative_energy_kcal_per_mol": 0.00}
{"conformer": "2", "shape": "C1-O2-C3-C4 -140°; N6-C7-O8-C9 -45°; N6-C7-C10-N11 -36°; C10-N11-O12-H27 178°; C7-C10-N13-C14 62°; hydrogen bond N6-H···O12 1.97 Å", "relative_energy_kcal_per_mol": 0.81}
{"conformer": "3", "shape": "C1-O2-C3-C4 -93°; N6-C7-O8-C9 -79°; N6-C7-C10-N11 174°; C10-N11-O12-H27 178°; C7-C10-N13-C14 -165°", "relative_energy_kcal_per_mol": 3.22}
{"conformer": "4", "shape": "C1-O2-C3-C4 -138°; N6-C7-O8-C9 -60°; N6-C7-C10-N11 172°; C10-N11-O12-H27 -19°; C7-C10-N13-C14 176°; hydrogen bond O12-H···O8 1.78 Å", "relative_energy_kcal_per_mol": 4.25}
{"conformer": "5", "shape": "C1-O2-C3-C4 46°; N6-C7-O8-C9 -76°; N6-C7-C10-N11 177°; C10-N11-O12-H27 174°; C7-C10-N13-C14 180°", "relative_energy_kcal_per_mol": 4.87}